# Geometry, calculated (isolated molecules, Å, at the energy minimum)

## C#C/C(Cc1ccc(OC)cc1)=N/C, C12H13NO

27
C#C/C(Cc1ccc(OC)cc1)=N/C C12H13NO
C -1.7849 -3.0618 3.0859
C 0.6265 1.1397 2.8886
H 0.0354 2.9050 -3.4130
C -0.1236 2.0355 -4.0532
C 1.1892 0.2706 -0.4923
C 0.7923 0.8814 -1.6839
H -2.4389 -3.8714 3.2962
H 0.8427 1.6229 -4.3484
H 1.4391 1.6117 -2.1445
H 1.6673 0.8315 2.7619
H -2.1844 -0.6689 -2.0835
C -0.8303 -1.0070 -0.4476
H -0.6759 2.3331 -4.9379
H 0.9037 -2.4064 1.2984
H -1.4697 -1.7401 0.0276
O -0.9190 1.0631 -3.4053
H 2.1408 0.5476 -0.0562
C -1.0578 -2.1207 2.8797
C -0.4283 0.5372 -2.2520
H 1.8177 -0.9628 1.7096
H 0.5766 1.8791 3.6821
C -1.2394 -0.4134 -1.6263
C -0.1478 -1.0495 2.5615
C 0.8288 -1.3278 1.4319
C 0.3956 -0.6737 0.1408
N -0.2580 0.0380 3.2230
H 0.3023 1.6071 1.9570

Rotational constants (GHz): 1.462, 0.353, 0.312

## O=C(O)CCC[N+](=O)[O-], C4H7NO4

16
O=C(O)CCC[N+](=O)[O-] C4H7NO4
O -0.5001 -0.3779 2.9485
C -0.8460 -0.7786 -0.0169
H -1.5896 0.8834 -1.1722
C 0.4792 0.7460 -1.5189
H 1.2541 -1.1144 0.4280
H 1.4371 2.0156 -2.4931
N 0.3268 -0.2212 2.0632
O 1.1474 0.6845 2.0177
H -0.8622 -1.5092 -0.8242
O 0.6722 2.0191 -1.9038
C 0.2883 -1.1741 0.9160
H 0.1181 -2.1562 1.3449
C -0.7017 0.6194 -0.5962
H -1.7890 -0.8534 0.5229
H -0.6079 1.3798 0.1798
O 1.1733 -0.1630 -1.8957

Rotational constants (GHz): 3.141, 0.967, 0.895

## CCc1ccc(C=O)c(Oc2cc(N)c(/C=N\O)c3ccsc23)c1, C18H16N2O3S

40
CCc1ccc(C=O)c(Oc2cc(N)c(/C=N\O)c3ccsc23)c1 C18H16N2O3S
H 0.7185 3.6967 2.2602
H -1.1281 -2.7318 2.0527
C -0.2871 -2.5573 2.7251
H -3.5068 1.8062 -2.5562
S 2.3618 0.4939 -0.3892
C -0.0525 -1.0795 2.8635
C 0.4369 -0.5398 4.0562
C 0.9569 -3.2635 2.1853
O 1.2630 3.6008 4.1934
H 0.3397 0.4177 -5.1043
H -2.2710 2.1419 -0.6521
C 0.8566 3.0949 3.1686
H -2.9448 -1.5173 -5.0491
H 2.0323 -0.7121 -3.7889
H 0.7851 -4.3341 2.0836
C -0.5271 0.5306 -3.0975
O -0.1775 1.9847 0.8226
H 0.5955 -1.1867 4.9087
C 1.8950 -0.2645 -2.8168
C 2.8609 -0.2483 -1.8623
C -0.5216 0.1308 -4.5113
C 0.5269 1.6591 3.0540
C 0.0334 1.1129 1.8663
C -0.2617 -0.2414 1.7715
H -0.6472 -0.6461 0.8449
H 1.0952 1.2498 5.0604
C 0.8008 0.8161 -1.0561
O -2.4560 -0.9813 -4.4201
C 0.7168 0.8122 4.1471
N -2.7596 1.4938 -3.1528
C 0.6778 0.3579 -2.3756
C -0.2807 1.4580 -0.4448
H -3.0601 0.7803 -3.8004
H 1.8027 -3.1130 2.8552
C -1.4505 1.6340 -1.1408
N -1.3618 -0.5515 -5.1947
C -1.5930 1.1846 -2.4729
H -0.5569 -2.9750 3.6956
H 3.8577 -0.6501 -1.9377
H 1.2305 -2.8635 1.2091

Rotational constants (GHz): 0.356, 0.137, 0.129

## N#C[C@H]1C[N@@]1N, C3H5N3

11
N#C[C@H]1C[N@@]1N C3H5N3
H -0.6330 2.0233 -0.0806
H -0.5968 -1.1171 1.5405
H 1.1593 -0.7033 -0.9883
H 0.9094 2.0269 -0.5512
C 1.0263 -0.6912 0.0836
C -1.4591 -0.7773 -0.3731
H 1.7907 -1.1537 0.6875
N 0.0985 1.4246 -0.4516
N -2.3711 -0.8693 -1.0786
C -0.3731 -0.6963 0.5725
N 0.4487 0.5334 0.6395

Rotational constants (GHz): 6.912, 3.106, 2.455

## CO/N=C(/Cl)c1nscc1C, C6H7ClN2OS

18
CO/N=C(/Cl)c1nscc1C C6H7ClN2OS
Cl 0.7270 -2.7707 -1.7252
H -3.2560 1.3288 -0.5648
O 1.5069 0.3518 0.3082
H 2.5822 -0.0983 2.0229
N 1.6286 -0.9379 -0.1976
C -1.4277 0.1221 -0.3385
C -2.4016 0.8310 -0.9943
H 2.5057 1.6093 1.5108
H -0.9271 -1.0850 1.3561
C 2.6126 0.5825 1.1739
H -2.3451 -0.0582 1.5836
H 3.5492 0.4591 0.6344
C 0.6619 -1.2217 -0.9805
C -1.3543 -0.1073 1.1378
N -0.7420 -0.0904 -2.5715
H -0.7190 0.6391 1.6109
C -0.5045 -0.3754 -1.3033
S -2.0969 0.8212 -2.6632

Rotational constants (GHz): 1.066, 0.663, 0.496

## O=C(O)/C=C/C=N\Oc1ccccc1, C10H9NO3

23
O=C(O)/C=C/C=N\Oc1ccccc1 C10H9NO3
C -1.0134 -1.2664 0.5296
H -1.2131 -4.5232 -0.3305
H 4.3183 4.0047 -2.7134
H -3.0187 -4.4449 1.3690
C 1.9774 2.9963 -0.8551
O 3.6426 4.1275 -2.0348
N -0.5463 0.9758 0.8158
C -1.4418 -3.5981 0.1790
C 3.0444 2.9297 -1.8747
C -2.4548 -3.5547 1.1324
O -0.2286 -0.1960 0.1462
H 1.8046 3.9489 -0.3737
O 3.3594 1.9497 -2.4991
C -0.7180 -2.4552 -0.1273
C 1.2612 1.9039 -0.5574
H 0.0710 -2.4685 -0.8652
C -2.7348 -2.3561 1.7754
H -2.2340 -0.2670 1.9791
H 1.4705 0.9740 -1.0653
H -3.5215 -2.3113 2.5152
C 0.2047 1.9468 0.4353
C -2.0187 -1.1979 1.4831
H -0.0104 2.8817 0.9363

Rotational constants (GHz): 2.355, 0.230, 0.210